Bond strengths, calculated (isolated molecules, 298.15 K, from a machine-learned potential, ±2 kJ/mol):

**C=CCOC(C=C)NC(C)=O**

bond,radicals formed,bond dissociation enthalpy (kJ/mol)
C-H,[CH]=CC(NC(C)=O)OCC=C + [H],468.0
C-H,[CH]=CCOC(C=C)NC(C)=O + [H],465.1
C-H,C=[C]C(NC(C)=O)OCC=C + [H],461.7
N-H,C=CCOC(C=C)[N]C(C)=O + [H],457.7
C-H,C=[C]COC(C=C)NC(C)=O + [H],456.7
C-H,[CH2]C(=O)NC(C=C)OCC=C + [H],414.4
C-N,C=CCOC([NH])C=C + C[C]=O,412.5
C-C,[CH]=C + [CH2]OC(C=C)NC(C)=O,410.9
C-C,C=CCO[CH]NC(C)=O + [CH]=C,408.7
C-C,C=CCOC(C=C)N[C]=O + [CH3],368.6
C-H,C=CCO[C](C=C)NC(C)=O + [H],354.4
C-N,C=C[CH]OCC=C + CC([NH])=O,343.4
C-H,C=C[CH]OC(C=C)NC(C)=O + [H],340.5
C-O,[CH2]C=C + C=CC([O])NC(C)=O,306.7
C-O,C=CC[O] + C=C[CH]NC(C)=O,297.9

**Cc1cccc(S(=O)(=O)NCC(C)(C)C)c1**

bond,radicals formed,bond dissociation enthalpy (kJ/mol)
C-H,Cc1cc[c]c(S(=O)(=O)NCC(C)(C)C)c1 + [H],478.9
C-H,Cc1[c]c(S(=O)(=O)NCC(C)(C)C)ccc1 + [H],476.8
C-H,Cc1c[c]cc(S(=O)(=O)NCC(C)(C)C)c1 + [H],472.4
C-H,Cc1[c]ccc(S(=O)(=O)NCC(C)(C)C)c1 + [H],472.3
C-C,[CH3] + CC(C)(C)CNS(=O)(=O)c1c[c]ccc1,434.8
C-H,[CH2]C(C)(C)CNS(=O)(=O)c1cccc(C)c1 + [H],426.0
N-H,Cc1cccc(S(=O)(=O)[N]CC(C)(C)C)c1 + [H],419.2
C-H,Cc1cccc(S(=O)(=O)N[CH]C(C)(C)C)c1 + [H],397.0
C-N,Cc1cccc(S([NH])(=O)=O)c1 + [CH2]C(C)(C)C,380.8
C-H,[CH2]c1cccc(S(=O)(=O)NCC(C)(C)C)c1 + [H],376.6
C-C,C[C](C)CNS(=O)(=O)c1cccc(C)c1 + [CH3],368.3
C-S,Cc1c[c]ccc1 + CC(C)(C)CN[S](=O)=O,356.8
C-C,[CH2]NS(=O)(=O)c1cccc(C)c1 + C[C](C)C,349.1
N-S,Cc1cccc([S](=O)=O)c1 + CC(C)(C)C[NH],310.5